Geometry of N[C@H]1NCNCC[C@H]1/N=C\c1ccccn1, C11H17N5 (computed, gas phase, Å, at the energy minimum)

Rotational constants (GHz): 1.244, 0.271, 0.257

33
C11H17N5
H -0.155 -0.525 -0.495
H 3.433 -4.084 -2.160
N 0.975 0.996 0.481
H -0.440 1.199 -1.987
C 2.069 -3.240 -0.716
H 2.983 0.942 0.591
H 1.565 -4.170 -0.495
C -2.377 1.556 -1.107
N -3.010 2.393 -0.095
H -2.585 3.311 -0.111
H -0.459 2.435 -0.755
C 1.690 -2.068 -0.075
C -0.851 1.447 -1.007
C 3.106 -3.197 -1.637
H -2.625 1.981 -2.080
C -2.990 1.865 1.256
C 3.741 -1.980 -1.863
N -1.734 1.403 1.827
H -2.847 0.570 -1.075
H -3.395 2.637 1.908
C -1.192 0.197 1.219
H 0.335 -0.131 2.500
N 3.402 -0.848 -1.247
H 4.566 -1.912 -2.560
C -0.284 0.439 0.003
H 0.904 -2.051 0.667
H -1.035 2.136 1.850
C 2.374 -0.892 -0.387
C 2.088 0.413 0.273
N -0.468 -0.647 2.156
H -1.062 -0.807 2.960
H -2.052 -0.381 0.873
H -3.674 1.014 1.288